# Reaction enthalpies from bond strengths (calculated, gas phase, 298.15 K, bond dissociation enthalpies in kJ/mol, machine-learned potential, ±1.9 kJ/mol)

CSC(O)CC(C)=O + [H][H] (hydrogen) -> CSCCC(C)=O + O (water); broken C-O in CSC(O)CC(C)=O 380.5, H-H in [H][H] (hydrogen) 435.4; formed C-H in CSCCC(C)=O 386.6, O-H in O (water) 496.4; ΔH 815.9 - 883.0 = -67.1 kJ/mol